## Computed enthalpies of isomers of C9H11ClFNO2 (isolated molecules, 298.15 K, from a machine-learned potential, ±1 kJ/mol)

| isomer | enthalpy above the lowest of these (kJ/mol) |
| --- | --- |
| OCC[C@H]1C[C@@H](Cl)c2oncc2[C@@H]1F | 7.4 |
| OCC[C@H]1C[C@@H](Cl)c2oncc2[C@H]1F | 4.7 |
| OCC[C@H]1C[C@H](Cl)c2oncc2[C@@H]1F | 4.3 |
| OCC[C@H]1C[C@H](Cl)c2oncc2[C@H]1F | 0.0 |